# Calculated enthalpies of isomers (gas phase, 298.15 K)

## C15H24N2O6S (±1.4 kJ/mol)

| isomer | relative enthalpy (kJ/mol) |
| --- | --- |
| CS(=O)(=O)[C@]12C[C@H](C(N)=O)C[C@@H]1C[C@@H](/C=N/O)C[C@H]2OC1(O)CC1 | 36 |
| CS(=O)(=O)[C@]12C[C@H](C(N)=O)C[C@@H]1C[C@@H](/C=N/O)C[C@@H]2OC1(O)CC1 | 24 |
| CS(=O)(=O)[C@]12C[C@@H](C(N)=O)C[C@H]1C[C@H](/C=N/O)C[C@@H]2OC1(O)CC1 | 14 |
| CS(=O)(=O)[C@]12C[C@@H](C(N)=O)C[C@H]1C[C@H](/C=N/O)C[C@H]2OC1(O)CC1 | 0 |

## C10H11ClN2O3 (±1.1 kJ/mol)

| isomer | relative enthalpy (kJ/mol) |
| --- | --- |
| CO/C(Cc1ccc([N+](=O)[O-])cc1)=N\CCl | 18 |
| CO/C(Cc1ccc([N+](=O)[O-])cc1)=N/CCl | 0 |

## C7H13FO3 (±0.9 kJ/mol)

| isomer | relative enthalpy (kJ/mol) |
| --- | --- |
| CO[C@H]1CC[C@@](O)(F)C[C@H]1O | 1 |
| CO[C@H]1CC[C@@](O)(F)C[C@@H]1O | 0 |
| CO[C@H]1CC[C@](O)(F)C[C@H]1O | 0 |

## C10H19NS (±0.9 kJ/mol)

| isomer | relative enthalpy (kJ/mol) |
| --- | --- |
| C[C@H]1[C@H]2C[C@@H](S)CC[C@@H]2C[C@H]1N | 5 |
| C[C@H]1[C@@H]2C[C@H](S)CC[C@@H]2C[C@H]1N | 5 |
| C[C@H]1[C@H]2C[C@@H](S)CC[C@H]2C[C@H]1N | 1 |
| C[C@H]1[C@@H]2C[C@@H](S)CC[C@H]2C[C@H]1N | 0 |

## C7H8BN3O5 (±3 kJ/mol)

| isomer | relative enthalpy (kJ/mol) |
| --- | --- |
| COC(=O)c1cnnc(B(O)O)c1C(N)=O | 151 |
| CC(=O)Nc1nc(C(=O)O)cnc1B(O)O | 0 |

## C9H11NO3S (±3 kJ/mol)

| isomer | relative enthalpy (kJ/mol) |
| --- | --- |
| C[S@](=O)C[C@@H](N=O)Oc1ccccc1 | 373 |
| C[S@](=O)CCc1ccc([N+](=O)[O-])cc1 | 358 |
| O=[N+]([O-])c1ccc(CSCCO)cc1 | 315 |
| CS[C@H](O)Cc1ccc([N+](=O)[O-])cc1 | 302 |
| CS(=O)(=O)/C(Cc1ccccc1)=N/O | 238 |
| CS(=O)(=O)c1cccc(CN)c1C=O | 122 |
| NS(=O)(=O)c1cccc2c1COCC2 | 84 |
| CSN[C@H](Oc1ccccc1)C(=O)O | 80 |
| COc1c(S)ccc(O)c1NC(C)=O | 27 |
| CS(=O)(=O)[C@H](C(N)=O)c1ccccc1 | 11 |
| NC(=O)CS(=O)(=O)Cc1ccccc1 | 3 |
| CC(=O)NCC(=O)OCc1cccs1 | 0 |

## C11H12O3S (±3 kJ/mol)

| isomer | relative enthalpy (kJ/mol) |
| --- | --- |
| COc1ccc(C2=CCCS2(=O)=O)cc1 | 115 |
| CS(=O)(=O)C/C=C/c1cccc(C=O)c1 | 87 |
| C=Cc1cccc(C(=O)CS(C)(=O)=O)c1 | 83 |
| CC(=O)/C=C/c1cccc(S(C)(=O)=O)c1 | 75 |
| CC(=O)O[C@H]1CC[C@H](c2cccs2)C1=O | 0 |

## C13H24N2OS2 (±3 kJ/mol)

| isomer | relative enthalpy (kJ/mol) |
| --- | --- |
| NN[C@H]1COC[C@@H]2CC[C@H]3SCCCSC[C@@H]3[C@@H]21 | 57 |
| C1CCN[C@H](S[C@]23NCCCO[C@H]2CCS3)CC1 | 0 |